**Tautomers, calculated (gas phase, 298.15 K, ±0.5 kcal/mol)**

| tautomer A | tautomer B | ΔH (A to B) (kcal/mol) | ΔG (A to B) (kcal/mol) |
| --- | --- | --- | --- |
| CCN1CCOC(C(=O)O)C1 | CCN1CCOC(=C(O)O)C1 | 24.6 | 23.7 |
| CCN1CCOC(C(=O)OC)C1 | CCN1CCOC(=C(O)OC)C1 | 24.8 | 24.4 |
| CCN1CCOC(C(N)=O)C1 | CCN1CCOC(C(=N)O)C1 | 12.7 | 13.0 |
| CCN1CCOC(C(N)=O)C1 | CCN1CCOC(=C(N)O)C1 | 26.1 | 25.7 |
| CCN1CCOC(NC(C)=O)C1 | CCN1CCOC(N=C(C)O)C1 | 14.2 | 15.0 |
| CCN1CCOC(NC(C)=O)C1 | C=C(O)NC1CN(CC)CCO1 | 22.8 | 23.7 |
| CCN1CCOC(OC(C)=O)C1 | C=C(O)OC1CN(CC)CCO1 | 25.2 | 26.0 |
| CN(C)N1CCOC(C(=O)O)C1 | CN(C)N1CCOC(=C(O)O)C1 | 24.8 | 23.8 |
| CN(C)N1CCOC([N+](=O)[O-])C1 | CN(C)N1CCOC(=[N+]([O-])O)C1 | 16.1 | 15.5 |
| CN1CCOC(C(N)=O)C1 | CN1CCOC(C(=N)O)C1 | 14.7 | 15.4 |
| CN1CCOC(C(N)=O)C1 | CN1CCOC(=C(N)O)C1 | 26.5 | 26.5 |